# Geometry (computed, gas phase, Å, at the energy minimum)

12
C4H4ClNOS
S 1.6606 0.7295 -1.7810
C -0.8532 0.2300 1.2939
N -0.2097 -0.7670 -0.8559
C -0.0042 0.2428 0.0629
Cl 0.6464 -1.6822 -3.1909
H -0.5147 0.9948 1.9890
H -1.8888 0.4502 1.0181
H -0.9357 -1.6955 1.3160
C 0.9667 1.1377 -0.2647
C 0.5973 -0.6226 -1.8533
O -0.7679 -1.0095 1.9685
H 1.3033 1.9919 0.2973
SMILES: OCc1csc(Cl)n1

22
C10H9NOS
H 1.4941 -0.3031 3.5224
H -1.9574 1.8983 0.7605
C -1.6491 0.2307 -1.3882
H 1.2406 -0.9181 1.1402
H -1.7199 2.4982 3.1328
C 0.1866 -0.8804 -2.4930
C -1.2134 1.3992 1.3665
C 1.1705 -1.5299 -3.4239
H 0.0091 1.4030 4.5268
S -1.3991 -0.3993 -2.9610
C -0.1009 1.1320 3.4866
C -0.3844 0.4313 0.7939
N 0.4980 -0.6010 -1.2644
H 1.5157 -0.7812 -4.1444
H 2.2452 -1.6408 -1.8442
C -1.0748 1.7446 2.7038
C -0.5391 0.0400 -0.6143
C 0.5956 -0.1737 1.5832
H -2.5904 0.6720 -1.1107
O 2.2540 -2.0666 -2.7097
C 0.7339 0.1750 2.9210
H 0.6851 -2.3301 -3.9839
SMILES: OCc1nc(-c2ccccc2)cs1